Computed conformers (isolated molecules, atoms numbered as in the SMILES, hydrogens last, ±0.1 kcal/mol)

**C=C(NC(=O)c1cncnn1)c1n[nH]cc1SC**

| conformer | shape | energy above the lowest (kcal/mol) |
| --- | --- | --- |
| 1 | C1-C2-N3-C4 1°; C2-N3-C4-O5 1°; N3-C4-C6-C7 180°; C1-C2-C12-N13 171°; C15-C16-S17-C18 110° | 0.00 |
| 2 | C1-C2-N3-C4 -1°; C2-N3-C4-O5 1°; N3-C4-C6-C7 178°; C1-C2-C12-N13 169°; C15-C16-S17-C18 110° | 0.02 |
| 3 | C1-C2-N3-C4 1°; C2-N3-C4-O5 1°; N3-C4-C6-C7 -180°; C1-C2-C12-N13 33°; C15-C16-S17-C18 -116° | 2.23 |

**COC(=O)C1(/N=C/c2ccccn2)CC1**

| conformer | shape | energy above the lowest (kcal/mol) |
| --- | --- | --- |
| 1 | C1-O2-C3-O4 1°; O2-C3-C5-N6 -174°; C3-C5-N6-C7 8°; N6-C7-C8-C9 1° | 0.00 |
| 2 | C1-O2-C3-O4 0°; O2-C3-C5-N6 2°; C3-C5-N6-C7 -178°; N6-C7-C8-C9 1° | 0.21 |
| 3 | C1-O2-C3-O4 0°; O2-C3-C5-N6 20°; C3-C5-N6-C7 24°; N6-C7-C8-C9 1° | 0.41 |